# Calculated torsional profiles (isolated molecules, the rest relaxed at each angle, atoms numbered as in the SMILES, hydrogens last, machine-learned potential, ±0.4 kJ/mol)

## N/C=C/CF

{"c2_c3_c4_f5_angle_degrees": 0, "torsional_energy_kj_per_mol": 8}
{"c2_c3_c4_f5_angle_degrees": 30, "torsional_energy_kj_per_mol": 10}
{"c2_c3_c4_f5_angle_degrees": 60, "torsional_energy_kj_per_mol": 10}
{"c2_c3_c4_f5_angle_degrees": 90, "torsional_energy_kj_per_mol": 2}
{"c2_c3_c4_f5_angle_degrees": 120, "torsional_energy_kj_per_mol": 0}
{"c2_c3_c4_f5_angle_degrees": 150, "torsional_energy_kj_per_mol": 8}
{"c2_c3_c4_f5_angle_degrees": 180, "torsional_energy_kj_per_mol": 18}
{"c2_c3_c4_f5_angle_degrees": 210, "torsional_energy_kj_per_mol": 8}
{"c2_c3_c4_f5_angle_degrees": 240, "torsional_energy_kj_per_mol": 0}
{"c2_c3_c4_f5_angle_degrees": 270, "torsional_energy_kj_per_mol": 2}
{"c2_c3_c4_f5_angle_degrees": 300, "torsional_energy_kj_per_mol": 10}
{"c2_c3_c4_f5_angle_degrees": 330, "torsional_energy_kj_per_mol": 10}

## FC(F)CC=S

{"c2_c4_c5_s6_angle_degrees": 0, "torsional_energy_kj_per_mol": 14}
{"c2_c4_c5_s6_angle_degrees": 30, "torsional_energy_kj_per_mol": 16}
{"c2_c4_c5_s6_angle_degrees": 60, "torsional_energy_kj_per_mol": 15}
{"c2_c4_c5_s6_angle_degrees": 90, "torsional_energy_kj_per_mol": 5}
{"c2_c4_c5_s6_angle_degrees": 120, "torsional_energy_kj_per_mol": 0}
{"c2_c4_c5_s6_angle_degrees": 150, "torsional_energy_kj_per_mol": 1}
{"c2_c4_c5_s6_angle_degrees": 180, "torsional_energy_kj_per_mol": 3}
{"c2_c4_c5_s6_angle_degrees": 210, "torsional_energy_kj_per_mol": 1}
{"c2_c4_c5_s6_angle_degrees": 240, "torsional_energy_kj_per_mol": 0}
{"c2_c4_c5_s6_angle_degrees": 270, "torsional_energy_kj_per_mol": 5}
{"c2_c4_c5_s6_angle_degrees": 300, "torsional_energy_kj_per_mol": 15}
{"c2_c4_c5_s6_angle_degrees": 330, "torsional_energy_kj_per_mol": 16}

## O=C1OCC[C@@H]1C1CCC1

{"c5_c6_c7_c8_angle_degrees": 0, "torsional_energy_kj_per_mol": 11}
{"c5_c6_c7_c8_angle_degrees": 30, "torsional_energy_kj_per_mol": 9}
{"c5_c6_c7_c8_angle_degrees": 60, "torsional_energy_kj_per_mol": 0}
{"c5_c6_c7_c8_angle_degrees": 90, "torsional_energy_kj_per_mol": 4}
{"c5_c6_c7_c8_angle_degrees": 120, "torsional_energy_kj_per_mol": 18}
{"c5_c6_c7_c8_angle_degrees": 150, "torsional_energy_kj_per_mol": 10}
{"c5_c6_c7_c8_angle_degrees": 180, "torsional_energy_kj_per_mol": 0}
{"c5_c6_c7_c8_angle_degrees": 210, "torsional_energy_kj_per_mol": 9}
{"c5_c6_c7_c8_angle_degrees": 240, "torsional_energy_kj_per_mol": 20}
{"c5_c6_c7_c8_angle_degrees": 270, "torsional_energy_kj_per_mol": 11}
{"c5_c6_c7_c8_angle_degrees": 300, "torsional_energy_kj_per_mol": 1}
{"c5_c6_c7_c8_angle_degrees": 330, "torsional_energy_kj_per_mol": 5}

## CS[C@@H]1C=CCC[C@@H]1C(C)=O

{"c1_s2_c3_c4_angle_degrees": 0, "torsional_energy_kj_per_mol": 13}
{"c1_s2_c3_c4_angle_degrees": 30, "torsional_energy_kj_per_mol": 8}
{"c1_s2_c3_c4_angle_degrees": 60, "torsional_energy_kj_per_mol": 7}
{"c1_s2_c3_c4_angle_degrees": 90, "torsional_energy_kj_per_mol": 25}
{"c1_s2_c3_c4_angle_degrees": 120, "torsional_energy_kj_per_mol": 35}
{"c1_s2_c3_c4_angle_degrees": 150, "torsional_energy_kj_per_mol": 23}
{"c1_s2_c3_c4_angle_degrees": 180, "torsional_energy_kj_per_mol": 12}
{"c1_s2_c3_c4_angle_degrees": 210, "torsional_energy_kj_per_mol": 0}
{"c1_s2_c3_c4_angle_degrees": 240, "torsional_energy_kj_per_mol": 1}
{"c1_s2_c3_c4_angle_degrees": 270, "torsional_energy_kj_per_mol": 8}
{"c1_s2_c3_c4_angle_degrees": 300, "torsional_energy_kj_per_mol": 8}
{"c1_s2_c3_c4_angle_degrees": 330, "torsional_energy_kj_per_mol": 12}

## COC(=O)c1ccnc(Br)n1

{"o2_c3_c5_c6_angle_degrees": 0, "torsional_energy_kj_per_mol": 6}
{"o2_c3_c5_c6_angle_degrees": 30, "torsional_energy_kj_per_mol": 8}
{"o2_c3_c5_c6_angle_degrees": 60, "torsional_energy_kj_per_mol": 13}
{"o2_c3_c5_c6_angle_degrees": 90, "torsional_energy_kj_per_mol": 16}
{"o2_c3_c5_c6_angle_degrees": 120, "torsional_energy_kj_per_mol": 10}
{"o2_c3_c5_c6_angle_degrees": 150, "torsional_energy_kj_per_mol": 3}
{"o2_c3_c5_c6_angle_degrees": 180, "torsional_energy_kj_per_mol": 0}
{"o2_c3_c5_c6_angle_degrees": 210, "torsional_energy_kj_per_mol": 3}
{"o2_c3_c5_c6_angle_degrees": 240, "torsional_energy_kj_per_mol": 10}
{"o2_c3_c5_c6_angle_degrees": 270, "torsional_energy_kj_per_mol": 16}
{"o2_c3_c5_c6_angle_degrees": 300, "torsional_energy_kj_per_mol": 13}
{"o2_c3_c5_c6_angle_degrees": 330, "torsional_energy_kj_per_mol": 8}